**Conformers, computed (gas phase, atoms numbered as in the SMILES, hydrogens last, machine-learned potential, ±0.4 kJ/mol)**

CO[C@H](N(C)[C@H]1CC[C@H]2CN(CN)CC[C@@]21S(C)(=O)=O)[N+](=O)[O-]:

conformer	shape	ΔE (kJ/mol)
1	C1-O2-C3-N4 -165°; O2-C3-N4-C5 -56°; C3-N4-C6-C7 -6°; C10-N11-C12-N13 -67°; N11-C12-N13-H41 -71°; C8 on C9 equatorial; C12 on N11 equatorial; S17 on C16 axial; C6 on C16 equatorial	0.0
2	C1-O2-C3-N4 -176°; O2-C3-N4-C5 -58°; C3-N4-C6-C7 142°; C10-N11-C12-N13 66°; N11-C12-N13-H41 -175°; C8 on C9 equatorial; C12 on N11 axial; S17 on C16 axial; C6 on C16 equatorial	9.6
3	C1-O2-C3-N4 -169°; O2-C3-N4-C5 -46°; C3-N4-C6-C7 48°; C10-N11-C12-N13 60°; N11-C12-N13-H41 -163°; C8 on C9 equatorial; C12 on N11 equatorial; S17 on C16 axial; C6 on C16 equatorial	12.4
4	C1-O2-C3-N4 -164°; O2-C3-N4-C5 -62°; C3-N4-C6-C7 -177°; C10-N11-C12-N13 63°; N11-C12-N13-H41 -165°	14.9
5	C1-O2-C3-N4 -82°; O2-C3-N4-C5 166°; C3-N4-C6-C7 57°; C10-N11-C12-N13 65°; N11-C12-N13-H41 -59°; C8 on C9 equatorial; C12 on N11 equatorial; S17 on C16 axial; C6 on C16 equatorial	19.1

CO[C@H](N(C)[C@H]1CC[C@@H]2CN(CN)CC[C@@]21S(C)(=O)=O)[N+](=O)[O-]:

conformer	shape	ΔE (kJ/mol)
1	C1-O2-C3-N4 -170°; O2-C3-N4-C5 -57°; C3-N4-C6-C7 128°; C10-N11-C12-N13 -170°; N11-C12-N13-H41 72°; C8 on C9 axial; C12 on N11 equatorial; S17 on C16 axial; C6 on C16 equatorial	0.0
2	C1-O2-C3-N4 -177°; O2-C3-N4-C5 -38°; C3-N4-C6-C7 -13°; C10-N11-C12-N13 -70°; N11-C12-N13-H41 71°; C8 on C9 axial; C12 on N11 equatorial; S17 on C16 axial; C6 on C16 equatorial	8.4
3	C1-O2-C3-N4 -68°; O2-C3-N4-C5 -47°; C3-N4-C6-C7 108°; C10-N11-C12-N13 -169°; N11-C12-N13-H41 49°	8.9
4	C1-O2-C3-N4 -173°; O2-C3-N4-C5 92°; C3-N4-C6-C7 88°; C10-N11-C12-N13 -69°; N11-C12-N13-H41 168°; C8 on C9 axial; C12 on N11 equatorial; S17 on C16 axial; C6 on C16 equatorial	9.9
5	C1-O2-C3-N4 -174°; O2-C3-N4-C5 93°; C3-N4-C6-C7 87°; C10-N11-C12-N13 59°; N11-C12-N13-H41 80°; C8 on C9 axial; C12 on N11 equatorial; S17 on C16 axial; C6 on C16 equatorial	14.8